**Calculated electron affinities of radicals (gas phase, 298.15 K, from a machine-learned potential, ±2 kJ/mol)**

radical: anion, electron affinity (kJ/mol)
[C]#CCC=CC=CC=O: [C-]#CCC=CC=CC=O, 320.9